**Enthalpies of isomers, computed (gas phase, 298.15 K)**

C8H10O2S (±0.5 kcal/mol)

isomer,relative enthalpy (kcal/mol)
Cc1ccc(S(C)(=O)=O)cc1,0.0
COCOc1cccc(S)c1,14.3
O=CC[C@H](CS)c1ccco1,17.3
C#CC/C(O)=C/C(=O)CSC,39.6
COCc1ccc([C@H]2CO2)s1,43.6
C=C[C@H](C#CC)OC(=O)CS,47.0
CC#CCC(=S)OC[C@H]1CO1,75.1
C#CCCC=C=CS(C)(=O)=O,82.6

C8H12O5 (±0.2 kcal/mol)

isomer,relative enthalpy (kcal/mol)
COC(=O)[C@H]1CCC[C@@H]1C(=O)OO,0.0
COC(=O)[C@H]1CCC[C@H]1C(=O)OO,0.8

C10H17NO2 (±0.2 kcal/mol)

isomer,relative enthalpy (kcal/mol)
CO[C@]12CCCC[C@H]1C[C@H](C=O)N2,0.0
CO[C@]12CCCC[C@H]1C[C@@H](C=O)N2,0.0
CO[C@]12CCCC[C@@H]1C[C@H](C=O)N2,1.4
CO[C@]12CCCC[C@@H]1C[C@@H](C=O)N2,1.5